Reaction energies, computed (gas phase, 298.15 K, machine-learned potential, ±0.6 kcal/mol):

| reaction | type | reaction enthalpy (kcal/mol) | Gibbs energy of reaction (kcal/mol) |
| --- | --- | --- | --- |
| O=Cc1csc(F)n1 + ClCl (chlorine) = O=Cc1nc(F)sc1Cl + Cl (hydrogen chloride) | chlorination of the aromatic ring | -22.1 | -21.7 |
| O=Cc1csc(F)n1 + [H][H] (hydrogen) = OCc1csc(F)n1 | hydrogenation of the C=O bond | -16.7 | -8.3 |
| O=Cc1csc(F)n1 + CN (methylamine) = CN=Cc1csc(F)n1 + O (water) | imine formation with methylamine | -6.4 | -5.2 |
| O=Cc1csc(F)n1 + NO (hydroxylamine) = ON=Cc1csc(F)n1 + O (water) | oxime formation | -13.7 | -12.0 |
| O=Cc1csc(F)n1 + CO (methanol) = COC(O)c1csc(F)n1 | addition of methanol to the carbonyl group | -9.7 | 2.9 |
| O=Cc1csc(F)n1 + OO (hydrogen peroxide) = O=C(O)c1csc(F)n1 + O (water) | oxidation of the C(=O)-H group with hydrogen peroxide | -86.3 | -84.7 |
| O=Cc1csc(F)n1 + O (water) = OC(O)c1csc(F)n1 | hydration of the carbonyl group | -4.8 | 6.4 |
| O=Cc1csc(F)n1 + O[N+](=O)[O-] (nitric acid) = O=Cc1nc(F)sc1[N+](=O)[O-] + O (water) | nitration of the aromatic ring with nitric acid | -17.1 | -16.1 |